**Bonds broken and formed, calculated (isolated molecules, 298.15 K, bond dissociation enthalpies in kcal/mol, ±0.6 kcal/mol)**

CC(=O)Oc1cocc1C(C)=O + hydrogen fluoride, F → CC(=O)F + CC(=O)Oc1ccoc1
Broken: C-C in CC(=O)Oc1cocc1C(C)=O 105.7, F-H in hydrogen fluoride, F 136.3
Formed: C-F in CC(=O)F 121.7, C-H in CC(=O)Oc1ccoc1 121.2
ΔH = 242.0 - 242.9 = -0.9 kcal/mol

CC(=O)Oc1cocc1C(N)=O + hydrogen fluoride, F → fluoromethane, CF + NC(=O)c1cocc1OC=O
Broken: C-C in CC(=O)Oc1cocc1C(N)=O 96.1, F-H in hydrogen fluoride, F 136.3
Formed: C-F in fluoromethane, CF 110.3, C-H in NC(=O)c1cocc1OC=O 100.3
ΔH = 232.4 - 210.6 = 21.8 kcal/mol

CC(=O)Oc1cocc1CN + hydrogen chloride, Cl → CC(=O)Oc1coc(Cl)c1CN + hydrogen, [H][H]
Broken: C-H in CC(=O)Oc1cocc1CN 119.8, Cl-H in hydrogen chloride, Cl 103.0
Formed: C-Cl in CC(=O)Oc1coc(Cl)c1CN 101.8, H-H in hydrogen, [H][H] 104.1
ΔH = 222.8 - 205.9 = 16.9 kcal/mol

CC(=O)Oc1cocc1OC(C)=O + hydrogen chloride, Cl → CC(=O)Oc1cocc1Cl + acetic acid, CC(=O)O
Broken: C-O in CC(=O)Oc1cocc1OC(C)=O 104.3, Cl-H in hydrogen chloride, Cl 103.0
Formed: C-Cl in CC(=O)Oc1cocc1Cl 101.1, O-H in acetic acid, CC(=O)O 109.3
ΔH = 207.3 - 210.4 = -3.1 kcal/mol

CC(=O)c1ccoc1 + hydrogen chloride, Cl → O=C(CCl)c1ccoc1 + hydrogen, [H][H]
Broken: C-H in CC(=O)c1ccoc1 96.6, Cl-H in hydrogen chloride, Cl 103.0
Formed: C-Cl in O=C(CCl)c1ccoc1 75.6, H-H in hydrogen, [H][H] 104.1
ΔH = 199.6 - 179.7 = 19.9 kcal/mol

CC(=O)c1cocc1Br + hydrogen bromide, Br → Brc1cocc1Br + acetaldehyde, CC=O
Broken: C-C in CC(=O)c1cocc1Br 105.0, Br-H in hydrogen bromide, Br 87.2
Formed: C-Br in Brc1cocc1Br 87.0, C-H in acetaldehyde, CC=O 89.1
ΔH = 192.2 - 176.1 = 16.1 kcal/mol